Calculated effects of one substituent (gas phase, 298.15 K, machine-learned potential, ±0.03 eV)

Bond dissociation enthalpy:

{"substituent": "dimethylamino", "molecule": "CN(C)c1ccc(C(C)(C)C)cc1", "product": "CN(C)c1[c]cc(C(C)(C)C)cc1 + [H]", "bond_dissociation_enthalpy_ev": 4.807}
{"substituent": "vinyl", "molecule": "C=Cc1ccc(C(C)(C)C)cc1", "product": "C=Cc1[c]cc(C(C)(C)C)cc1 + [H]", "bond_dissociation_enthalpy_ev": 4.849}
{"substituent": "4-methylphenyl", "molecule": "Cc1ccc(-c2ccc(C(C)(C)C)cc2)cc1", "product": "Cc1ccc(-c2[c]cc(C(C)(C)C)cc2)cc1 + [H]", "bond_dissociation_enthalpy_ev": 4.863}
{"substituent": "methoxy", "molecule": "COc1ccc(C(C)(C)C)cc1", "product": "COc1[c]cc(C(C)(C)C)cc1 + [H]", "bond_dissociation_enthalpy_ev": 4.864}
{"substituent": "fluoromethyl", "molecule": "CC(C)(C)c1ccc(CF)cc1", "product": "CC(C)(C)c1c[c]c(CF)cc1 + [H]", "bond_dissociation_enthalpy_ev": 4.867}
{"substituent": "cyanomethyl", "molecule": "CC(C)(C)c1ccc(CC#N)cc1", "product": "CC(C)(C)c1c[c]c(CC#N)cc1 + [H]", "bond_dissociation_enthalpy_ev": 4.871}
{"substituent": "cyclopropyl", "molecule": "CC(C)(C)c1ccc(C2CC2)cc1", "product": "CC(C)(C)c1c[c]c(C2CC2)cc1 + [H]", "bond_dissociation_enthalpy_ev": 4.876}
{"substituent": "peroxycarboxy", "molecule": "CC(C)(C)c1ccc(C(=O)OO)cc1", "product": "CC(C)(C)c1c[c]c(C(=O)OO)cc1 + [H]", "bond_dissociation_enthalpy_ev": 4.926}
{"substituent": "trifluoromethyl", "molecule": "CC(C)(C)c1ccc(C(F)(F)F)cc1", "product": "CC(C)(C)c1c[c]c(C(F)(F)F)cc1 + [H]", "bond_dissociation_enthalpy_ev": 4.934}
{"substituent": "phosphonooxy", "molecule": "CC(C)(C)c1ccc(OP(=O)(O)O)cc1", "product": "CC(C)(C)c1c[c]c(OP(=O)(O)O)cc1 + [H]", "bond_dissociation_enthalpy_ev": 4.971}
{"substituent": "nitrooxy", "molecule": "CC(C)(C)c1ccc(O[N+](=O)[O-])cc1", "product": "CC(C)(C)c1c[c]c(O[N+](=O)[O-])cc1 + [H]", "bond_dissociation_enthalpy_ev": 4.971}
{"substituent": "fluoro", "molecule": "CC(C)(C)c1ccc(F)cc1", "product": "CC(C)(C)c1c[c]c(F)cc1 + [H]", "bond_dissociation_enthalpy_ev": 4.980}
{"substituent": "sulfooxy", "molecule": "CC(C)(C)c1ccc(OS(=O)(=O)O)cc1", "product": "CC(C)(C)c1c[c]c(OS(=O)(=O)O)cc1 + [H]", "bond_dissociation_enthalpy_ev": 4.985}
{"substituent": "nitro", "molecule": "CC(C)(C)c1ccc([N+](=O)[O-])cc1", "product": "CC(C)(C)c1c[c]c([N+](=O)[O-])cc1 + [H]", "bond_dissociation_enthalpy_ev": 4.996}

Deprotonation enthalpy:

{"substituent": "nitro", "molecule": "N#Cc1cccc(S(=O)(=O)NC[N+](=O)[O-])c1", "product": "N#Cc1cccc(S(=O)(=O)N[CH-][N+](=O)[O-])c1", "deprotonation_enthalpy_ev": 14.422}
{"substituent": "formyl", "molecule": "N#Cc1cccc(S(=O)(=O)NCC=O)c1", "product": "N#Cc1cccc(S(=O)(=O)N[CH-]C=O)c1", "deprotonation_enthalpy_ev": 14.449}
{"substituent": "acetyl", "molecule": "CC(=O)CNS(=O)(=O)c1cccc(C#N)c1", "product": "CC(=O)[CH-]NS(=O)(=O)c1cccc(C#N)c1", "deprotonation_enthalpy_ev": 14.685}
{"substituent": "carboxy", "molecule": "N#Cc1cccc(S(=O)(=O)NCC(=O)O)c1", "product": "N#Cc1cccc(S(=O)(=O)N[CH-]C(=O)O)c1", "deprotonation_enthalpy_ev": 14.794}
{"substituent": "methoxycarbonyl", "molecule": "COC(=O)CNS(=O)(=O)c1cccc(C#N)c1", "product": "COC(=O)[CH-]NS(=O)(=O)c1cccc(C#N)c1", "deprotonation_enthalpy_ev": 14.979}
{"substituent": "methylsulfonyl", "molecule": "CS(=O)(=O)CNS(=O)(=O)c1cccc(C#N)c1", "product": "CS(=O)(=O)[CH-]NS(=O)(=O)c1cccc(C#N)c1", "deprotonation_enthalpy_ev": 14.983}
{"substituent": "cyano", "molecule": "N#CCNS(=O)(=O)c1cccc(C#N)c1", "product": "N#C[CH-]NS(=O)(=O)c1cccc(C#N)c1", "deprotonation_enthalpy_ev": 14.990}
{"substituent": "carbamoyl", "molecule": "N#Cc1cccc(S(=O)(=O)NCC(N)=O)c1", "product": "N#Cc1cccc(S(=O)(=O)N[CH-]C(N)=O)c1", "deprotonation_enthalpy_ev": 15.071}